Computed conformers (isolated molecules, atoms numbered as in the SMILES, hydrogens last, ±0.1 kcal/mol)

O[C@@H](/C=C/CCl)c1ccc(C(F)(F)F)cc1

{"conformer": "1", "shape": "H17-O1-C2-C3 52°; O1-C2-C3-C4 -119°; C3-C4-C5-Cl6 -118°; O1-C2-C7-C8 171°; C9-C10-C11-F12 -163°", "delta_e_kcal_per_mol": 0.00}
{"conformer": "2", "shape": "H17-O1-C2-C3 56°; O1-C2-C3-C4 -122°; C3-C4-C5-Cl6 116°; O1-C2-C7-C8 178°; C9-C10-C11-F12 -162°", "delta_e_kcal_per_mol": 0.08}
{"conformer": "3", "shape": "H17-O1-C2-C3 -177°; O1-C2-C3-C4 0°; C3-C4-C5-Cl6 115°; O1-C2-C7-C8 -52°; C9-C10-C11-F12 151°", "delta_e_kcal_per_mol": 0.59}
{"conformer": "4", "shape": "H17-O1-C2-C3 -175°; O1-C2-C3-C4 -125°; C3-C4-C5-Cl6 117°; O1-C2-C7-C8 148°; C9-C10-C11-F12 25°", "delta_e_kcal_per_mol": 0.78}
{"conformer": "5", "shape": "H17-O1-C2-C3 58°; O1-C2-C3-C4 9°; C3-C4-C5-Cl6 117°; O1-C2-C7-C8 -41°; C9-C10-C11-F12 48°", "delta_e_kcal_per_mol": 0.96}

O[C@@H](/C=C\CCl)c1ccc(C(F)(F)F)cc1

{"conformer": "1", "shape": "H17-O1-C2-C3 55°; O1-C2-C3-C4 -117°; C3-C4-C5-Cl6 109°; O1-C2-C7-C8 176°; C9-C10-C11-F12 74°", "delta_e_kcal_per_mol": 0.00}
{"conformer": "2", "shape": "H17-O1-C2-C3 52°; O1-C2-C3-C4 14°; C3-C4-C5-Cl6 -88°; O1-C2-C7-C8 157°; C9-C10-C11-F12 148°", "delta_e_kcal_per_mol": 0.81}
{"conformer": "3", "shape": "H17-O1-C2-C3 48°; O1-C2-C3-C4 21°; C3-C4-C5-Cl6 -93°; O1-C2-C7-C8 164°; C9-C10-C11-F12 39°", "delta_e_kcal_per_mol": 0.81}
{"conformer": "4", "shape": "H17-O1-C2-C3 39°; O1-C2-C3-C4 39°; C3-C4-C5-Cl6 -104°; O1-C2-C7-C8 -1°; C9-C10-C11-F12 154°", "delta_e_kcal_per_mol": 1.05}

O[C@@H](/C=C\CF)C1CC1

{"conformer": "1", "shape": "H10-O1-C2-C3 -167°; O1-C2-C3-C4 -141°; C3-C4-C5-F6 136°; O1-C2-C7-C8 80°", "delta_e_kcal_per_mol": 0.00}
{"conformer": "2", "shape": "H10-O1-C2-C3 -168°; O1-C2-C3-C4 3°; C3-C4-C5-F6 -177°; O1-C2-C7-C8 81°", "delta_e_kcal_per_mol": 0.06}
{"conformer": "3", "shape": "H10-O1-C2-C3 62°; O1-C2-C3-C4 -92°; C3-C4-C5-F6 56°; O1-C2-C7-C8 34°", "delta_e_kcal_per_mol": 0.21}
{"conformer": "4", "shape": "H10-O1-C2-C3 51°; O1-C2-C3-C4 -118°; C3-C4-C5-F6 -120°; O1-C2-C7-C8 31°", "delta_e_kcal_per_mol": 0.78}
{"conformer": "5", "shape": "H10-O1-C2-C3 -166°; O1-C2-C3-C4 -135°; C3-C4-C5-F6 -14°; O1-C2-C7-C8 153°", "delta_e_kcal_per_mol": 0.84}

O[C@@H](/C=C/CF)CCl

{"conformer": "1", "shape": "H9-O1-C2-C3 -175°; O1-C2-C3-C4 3°; C3-C4-C5-F6 -1°; O1-C2-C7-Cl8 62°", "delta_e_kcal_per_mol": 0.00}
{"conformer": "2", "shape": "H9-O1-C2-C3 -177°; O1-C2-C3-C4 2°; C3-C4-C5-F6 120°; O1-C2-C7-Cl8 62°", "delta_e_kcal_per_mol": 0.81}
{"conformer": "3", "shape": "H9-O1-C2-C3 -73°; O1-C2-C3-C4 -4°; C3-C4-C5-F6 1°; O1-C2-C7-Cl8 -61°", "delta_e_kcal_per_mol": 0.86}
{"conformer": "4", "shape": "H9-O1-C2-C3 -73°; O1-C2-C3-C4 -118°; C3-C4-C5-F6 122°; O1-C2-C7-Cl8 -61°", "delta_e_kcal_per_mol": 1.77}
{"conformer": "5", "shape": "H9-O1-C2-C3 179°; O1-C2-C3-C4 133°; C3-C4-C5-F6 -122°; O1-C2-C7-Cl8 61°", "delta_e_kcal_per_mol": 2.15}

O[C@@H](/C=C\CF)CCl

{"conformer": "1", "shape": "H9-O1-C2-C3 -174°; O1-C2-C3-C4 -150°; C3-C4-C5-F6 -24°; O1-C2-C7-Cl8 60°", "delta_e_kcal_per_mol": 0.00}
{"conformer": "2", "shape": "H9-O1-C2-C3 -175°; O1-C2-C3-C4 20°; C3-C4-C5-F6 164°; O1-C2-C7-Cl8 61°", "delta_e_kcal_per_mol": 0.20}
{"conformer": "3", "shape": "H9-O1-C2-C3 -65°; O1-C2-C3-C4 -54°; C3-C4-C5-F6 -142°; O1-C2-C7-Cl8 -63°", "delta_e_kcal_per_mol": 0.60}
{"conformer": "4", "shape": "H9-O1-C2-C3 -73°; O1-C2-C3-C4 -144°; C3-C4-C5-F6 -21°; O1-C2-C7-Cl8 -61°", "delta_e_kcal_per_mol": 0.89}
{"conformer": "5", "shape": "H9-O1-C2-C3 -170°; O1-C2-C3-C4 33°; C3-C4-C5-F6 63°; O1-C2-C7-Cl8 61°", "delta_e_kcal_per_mol": 1.41}

O[C@@H](/C=C\CF)Oc1ccccc1

{"conformer": "1", "shape": "H14-O1-C2-C3 -50°; O1-C2-C3-C4 -60°; C3-C4-C5-F6 -141°; O1-C2-O7-C8 74°; C2-O7-C8-C9 167°", "delta_e_kcal_per_mol": 0.00}
{"conformer": "2", "shape": "H14-O1-C2-C3 -55°; O1-C2-C3-C4 136°; C3-C4-C5-F6 168°; O1-C2-O7-C8 76°; C2-O7-C8-C9 165°", "delta_e_kcal_per_mol": 0.17}
{"conformer": "3", "shape": "H14-O1-C2-C3 -52°; O1-C2-C3-C4 125°; C3-C4-C5-F6 177°; O1-C2-O7-C8 76°; C2-O7-C8-C9 -17°", "delta_e_kcal_per_mol": 0.19}
{"conformer": "4", "shape": "H14-O1-C2-C3 -55°; O1-C2-C3-C4 78°; C3-C4-C5-F6 -55°; O1-C2-O7-C8 73°; C2-O7-C8-C9 166°", "delta_e_kcal_per_mol": 0.54}